**Computed conformers (isolated molecules, atoms numbered as in the SMILES, hydrogens last, machine-learned potential, ±0.4 kJ/mol)**

CN(C)c1ccncc1CN:

| conformer | shape | relative energy (kJ/mol) |
| --- | --- | --- |
| 1 | C1-N2-C4-C5 -121°; C8-C9-C10-N11 87°; C9-C10-N11-H23 -173° | 0.0 |
| 2 | C1-N2-C4-C5 -109°; C8-C9-C10-N11 -113°; C9-C10-N11-H23 60° | 2.6 |
| 3 | C1-N2-C4-C5 -111°; C8-C9-C10-N11 -120°; C9-C10-N11-H23 -177° | 7.0 |

O=C(Cc1ccc(Cl)cc1)OP(=O)(O)O:

| conformer | shape | relative energy (kJ/mol) |
| --- | --- | --- |
| 1 | O1-C2-C3-C4 107°; C2-C3-C4-C5 92°; O1-C2-O11-P12 -14°; C2-O11-P12-O13 171°; O11-P12-O14-H22 -98°; hydrogen bond O15-H···O1 1.89 Å | 0.0 |
| 2 | O1-C2-C3-C4 -101°; C2-C3-C4-C5 93°; O1-C2-O11-P12 -5°; C2-O11-P12-O13 166°; O11-P12-O14-H22 -107°; hydrogen bond O15-H···O1 1.90 Å | 1.8 |
| 3 | O1-C2-C3-C4 -106°; C2-C3-C4-C5 75°; O1-C2-O11-P12 14°; C2-O11-P12-O13 77°; O11-P12-O14-H22 56°; hydrogen bond O14-H···O1 2.02 Å | 2.4 |
| 4 | O1-C2-C3-C4 1°; C2-C3-C4-C5 -91°; O1-C2-O11-P12 8°; C2-O11-P12-O13 -167°; O11-P12-O14-H22 108°; hydrogen bond O15-H···O1 1.89 Å | 3.0 |
| 5 | O1-C2-C3-C4 102°; C2-C3-C4-C5 -94°; O1-C2-O11-P12 -4°; C2-O11-P12-O13 -179°; O11-P12-O14-H22 -53°; hydrogen bond O14-H···O1 2.16 Å; hydrogen bond O15-H···O1 2.26 Å | 7.4 |

C=CC(=O)/C=C/[C@@H](O)C#CC:

| conformer | shape | relative energy (kJ/mol) |
| --- | --- | --- |
| 1 | C1-C2-C3-O4 -174°; C2-C3-C5-C6 -175°; C5-C6-C7-O8 2°; C6-C7-O8-H18 83° | 0.0 |
| 2 | C1-C2-C3-O4 173°; C2-C3-C5-C6 174°; C5-C6-C7-O8 -2°; C6-C7-O8-H18 166° | 0.0 |
| 3 | C1-C2-C3-O4 -173°; C2-C3-C5-C6 -175°; C5-C6-C7-O8 2°; C6-C7-O8-H18 86° | 0.1 |
| 4 | C1-C2-C3-O4 0°; C2-C3-C5-C6 -179°; C5-C6-C7-O8 2°; C6-C7-O8-H18 84° | 0.3 |
| 5 | C1-C2-C3-O4 0°; C2-C3-C5-C6 177°; C5-C6-C7-O8 -3°; C6-C7-O8-H18 164° | 0.3 |